Deprotonation enthalpies, calculated (gas phase, 298.15 K, from a machine-learned potential, ±0.02 eV)

Brc1c[nH]cn1:

ion formed: atom, deprotonation enthalpy (eV)
Brc1c[n-]cn1: N, 14.694

Brc1nc(-c2ccccc2)c[nH]1:

Brc1nc(-c2ccccc2)c[n-]1: N, 14.394

Brc1nc(Cc2ccccc2)c[nH]1:

Brc1nc(Cc2ccccc2)c[n-]1: N, 14.585

Brc1ncc[nH]1:

Brc1ncc[n-]1: N, 14.667

C#Cc1c[nH]c(Br)n1:

C#Cc1c[n-]c(Br)n1: N, 14.318
[C-]#Cc1c[nH]c(Br)n1: C, 16.128

C#Cc1c[nH]c(C(=O)OC)n1:

C#Cc1c[n-]c(C(=O)OC)n1: N, 14.508
[C-]#Cc1c[nH]c(C(=O)OC)n1: C, 16.103

C#Cc1c[nH]c(C)n1:

C#Cc1c[n-]c(C)n1: N, 14.821
[C-]#Cc1c[nH]c(C)n1: C, 16.400

C#Cc1c[nH]c(C2CC2)n1:

C#Cc1c[n-]c(C2CC2)n1: N, 14.759
[C-]#Cc1c[nH]c(C2CC2)n1: C, 16.376